Calculated heats of reaction (isolated molecules, 298.15 K, machine-learned potential, ±4 kJ/mol)

reaction	type	ΔH (kJ/mol)
COC(=O)c1cccc(CCC2CC2)c1 + ClCl (chlorine) → COC(=O)c1ccc(Cl)c(CCC2CC2)c1 + Cl (hydrogen chloride)	chlorination of the aromatic ring	-125.6
COC(=O)c1cccc(CCC2CC2)c1 + [H][H] (hydrogen) → COC(=O)c1cccc(CCC(C)C)c1	opening of the three-membered ring with hydrogen	-156.2
COC(=O)c1cccc(CCC2CC2)c1 + O[N+](=O)[O-] (nitric acid) → COC(=O)c1cccc(CCC2CC2)c1[N+](=O)[O-] + O (water)	nitration of the aromatic ring with nitric acid	-99.6
COC(=O)c1cccc(CCC2CC2)c1 + ClCl (chlorine) → O=C(OCCl)c1cccc(CCC2CC2)c1 + Cl (hydrogen chloride)	chlorination of a saturated carbon	-113.0
COC(=O)c1cccc(CCC2CC2)c1 + C (methane) → COC=O (methyl formate) + Cc1cccc(CCC2CC2)c1	exchange of groups with methane	42.5
COC(=O)c1cccc(CCC2CC2)c1 + ClCl (chlorine) → COC(=O)c1cccc(CCC2(Cl)CC2)c1 + Cl (hydrogen chloride)	chlorination of a saturated carbon	-130.9
COC(=O)c1cccc(CCC2CC2)c1 + ClCl (chlorine) → COC(=O)c1cc(Cl)cc(CCC2CC2)c1 + Cl (hydrogen chloride)	chlorination of the aromatic ring	-122.5
COC(=O)c1cccc(CCC2CC2)c1 + C (methane) → CCC1CC1 (ethylcyclopropane) + COC(=O)c1cccc(C)c1	exchange of groups with methane	13.8
COC(=O)c1cccc(CCC=O)c1 + O (water) → COC(=O)c1cccc(CCC(O)O)c1	hydration of the carbonyl group	-30.2
COC(=O)c1cccc(CCC=O)c1 + CN (methylamine) → CN=CCCc1cccc(C(=O)OC)c1 + O (water)	imine formation with methylamine	-17.4
COC(=O)c1cccc(CCC=O)c1 + O[N+](=O)[O-] (nitric acid) → COC(=O)c1cc(CCC=O)ccc1[N+](=O)[O-] + O (water)	nitration of the aromatic ring with nitric acid	-101.1
COC(=O)c1cccc(CCC=O)c1 + NO (hydroxylamine) → COC(=O)c1cccc(CCC=NO)c1 + O (water)	oxime formation	-51.2
COC(=O)c1cccc(CCC=O)c1 + C#N (hydrogen cyanide) → COC(=O)c1cccc(CCC(O)C#N)c1	addition of hydrogen cyanide to the carbonyl group	-58.0
COC(=O)c1cccc(CCC=O)c1 + ClCl (chlorine) → COC(=O)c1cccc(CC(Cl)C=O)c1 + Cl (hydrogen chloride)	chlorination of a saturated carbon	-116.1
COC(=O)c1cccc(CCC=O)c1 + C (methane) → CC=O (acetaldehyde) + CCc1cccc(C(=O)OC)c1	exchange of groups with methane	12.1
COC(=O)c1cccc(CCC=O)c1 + CO (methanol) → COC(=O)c1cccc(CCC(O)OC)c1	addition of methanol to the carbonyl group	-48.8
COC(=O)c1cccc(CCCO)c1 + ClCl (chlorine) → COC(=O)c1cc(CCCO)ccc1Cl + Cl (hydrogen chloride)	chlorination of the aromatic ring	-100.8
COC(=O)c1cccc(CCCO)c1 + ClCl (chlorine) → COC(=O)c1ccc(Cl)c(CCCO)c1 + Cl (hydrogen chloride)	chlorination of the aromatic ring	-124.5
COC(=O)c1cccc(CCCO)c1 + ClCl (chlorine) → COC(=O)c1cccc(CC(Cl)CO)c1 + Cl (hydrogen chloride)	chlorination of a saturated carbon	-136.0
COC(=O)c1cccc(CCCO)c1 + O[N+](=O)[O-] (nitric acid) → COC(=O)c1cc(CCCO)ccc1[N+](=O)[O-] + O (water)	nitration of the aromatic ring with nitric acid	-102.8
COC(=O)c1cccc(CCCO)c1 + ClCl (chlorine) → COC(=O)c1cccc(CCC(O)Cl)c1 + Cl (hydrogen chloride)	chlorination of a saturated carbon	-145.8
COC(=O)c1cccc(CCCO)c1 + C (methane) → CCO (ethanol) + CCc1cccc(C(=O)OC)c1	exchange of groups with methane	14.3
COC(=O)c1cccc(CCCO)c1 + C (methane) → CCCO (1-propanol) + COC(=O)c1cccc(C)c1	exchange of groups with methane	15.0
COC(=O)c1cccc(CCCO)c1 → COC(=O)c1cccc(CCC=O)c1 + [H][H] (hydrogen)	loss of hydrogen from the alcohol	70.7